Relaxed molecules, calculated positions (Å). Atoms in the order of the SMILES, hydrogens last

# C=CO[C@H](/C=C\c1ccc(Cl)cc1)CC(C)=O

C1: at (-0.669, -1.553, 2.514)
C2: at (-0.589, -1.893, 1.228)
O3: at (0.263, -1.412, 0.286)
C4: at (1.216, -0.446, 0.707)
C5: at (0.652, 0.919, 0.986)
C6: at (-0.527, 1.457, 0.650)
C7: at (-1.641, 0.895, -0.133)
C8: at (-1.461, 0.225, -1.344)
C9: at (-2.545, -0.263, -2.062)
C10: at (-3.828, -0.078, -1.564)
Cl11: at (-5.184, -0.690, -2.451)
C12: at (-4.041, 0.599, -0.371)
C13: at (-2.945, 1.089, 0.329)
C14: at (2.274, -0.414, -0.387)
C15: at (3.522, 0.348, 0.002)
C16: at (4.516, 0.593, -1.102)
O17: at (3.716, 0.726, 1.138)
H18: at (-0.056, -0.794, 2.971)
H19: at (-1.400, -2.058, 3.126)
H20: at (-1.239, -2.635, 0.790)
H21: at (1.692, -0.799, 1.628)
H22: at (1.325, 1.531, 1.575)
H23: at (-0.718, 2.451, 1.042)
H24: at (-0.465, 0.084, -1.736)
H25: at (-2.401, -0.778, -3.000)
H26: at (-5.046, 0.741, -0.002)
H27: at (-3.106, 1.620, 1.258)
H28: at (1.865, 0.008, -1.306)
H29: at (2.572, -1.439, -0.621)
H30: at (4.074, 1.262, -1.842)
H31: at (4.755, -0.340, -1.612)
H32: at (5.417, 1.042, -0.696)

# N[C@H](COC(F)(F)F)[C@@H]1CO1

N1: at (0.120, 0.461, -1.629)
C2: at (0.743, 0.129, -0.361)
C3: at (-0.256, -0.585, 0.518)
O4: at (-0.531, -1.847, -0.118)
C5: at (-1.454, -2.600, 0.489)
F6: at (-1.113, -2.912, 1.746)
F7: at (-1.593, -3.722, -0.194)
F8: at (-2.647, -1.998, 0.557)
C9: at (1.196, 1.385, 0.341)
C10: at (0.523, 2.668, 0.152)
O11: at (1.775, 2.384, -0.492)
H12: at (-0.133, -0.386, -2.119)
H13: at (0.779, 0.970, -2.203)
H14: at (1.620, -0.523, -0.466)
H15: at (0.151, -0.769, 1.512)
H16: at (-1.176, -0.006, 0.584)
H17: at (1.735, 1.219, 1.268)
H18: at (-0.322, 2.717, -0.519)
H19: at (0.581, 3.413, 0.936)

# C=C/C=C\C(=O)OC(F)(F)F

C1: at (2.525, 2.379, 0.059)
C2: at (1.495, 1.532, -0.070)
C3: at (1.380, 0.368, 0.787)
C4: at (0.413, -0.568, 0.781)
C5: at (-0.735, -0.562, -0.132)
O6: at (-1.016, 0.223, -0.988)
O7: at (-1.520, -1.678, 0.152)
C8: at (-2.659, -1.863, -0.579)
F9: at (-2.407, -2.017, -1.868)
F10: at (-3.223, -2.971, -0.128)
F11: at (-3.516, -0.867, -0.429)
H12: at (3.295, 2.217, 0.802)
H13: at (2.619, 3.249, -0.575)
H14: at (0.730, 1.698, -0.813)
H15: at (2.170, 0.246, 1.519)
H16: at (0.449, -1.389, 1.481)

# CC(=O)Nc1ccc(Oc2ccccc2)s1

C1: at (2.707, 2.512, 3.898)
C2: at (1.683, 1.886, 2.988)
O3: at (0.733, 2.503, 2.543)
N4: at (1.893, 0.573, 2.682)
C5: at (1.070, -0.196, 1.859)
C6: at (1.282, -1.510, 1.551)
C7: at (0.269, -2.040, 0.701)
C8: at (-0.669, -1.106, 0.400)
O9: at (-1.801, -1.291, -0.337)
C10: at (-1.787, -0.877, -1.655)
C11: at (-3.001, -0.980, -2.325)
C12: at (-3.078, -0.599, -3.656)
C13: at (-1.951, -0.116, -4.318)
C14: at (-0.747, -0.020, -3.633)
C15: at (-0.652, -0.401, -2.297)
S16: at (-0.363, 0.439, 1.132)
H17: at (3.233, 3.288, 3.346)
H18: at (2.187, 2.987, 4.726)
H19: at (3.429, 1.797, 4.287)
H20: at (2.687, 0.104, 3.080)
H21: at (2.122, -2.078, 1.921)
H22: at (0.234, -3.053, 0.334)
H23: at (-3.863, -1.356, -1.793)
H24: at (-4.020, -0.679, -4.178)
H25: at (-2.014, 0.184, -5.354)
H26: at (0.133, 0.355, -4.136)
H27: at (0.286, -0.326, -1.767)

# CC#CNC(=S)Nc1ccc([N+](=O)[O-])cc1

C1: at (-2.858, 2.879, 2.656)
C2: at (-1.440, 2.731, 2.344)
C3: at (-0.260, 2.634, 2.109)
N4: at (1.044, 2.468, 1.803)
C5: at (1.546, 1.483, 0.974)
S6: at (3.172, 1.434, 0.689)
N7: at (0.570, 0.678, 0.489)
C8: at (0.618, -0.413, -0.387)
C9: at (1.779, -1.113, -0.719)
C10: at (1.698, -2.199, -1.580)
C11: at (0.470, -2.577, -2.096)
N12: at (0.396, -3.722, -3.003)
O13: at (-0.706, -4.031, -3.436)
O14: at (1.438, -4.300, -3.276)
C15: at (-0.697, -1.900, -1.772)
C16: at (-0.614, -0.818, -0.916)
H17: at (-3.470, 2.574, 1.808)
H18: at (-3.085, 3.922, 2.871)
H19: at (-3.139, 2.279, 3.518)
H20: at (1.738, 3.094, 2.175)
H21: at (-0.366, 0.951, 0.761)
H22: at (2.728, -0.809, -0.312)
H23: at (2.581, -2.755, -1.851)
H24: at (-1.637, -2.219, -2.190)
H25: at (-1.512, -0.272, -0.656)

# C=C(/C=C/c1ccc(OC)cc1)CF

C1: at (2.704, 1.059, -3.771)
C2: at (2.416, 0.237, -2.750)
C3: at (1.316, 0.518, -1.838)
C4: at (0.968, -0.259, -0.797)
C5: at (-0.112, -0.006, 0.153)
C6: at (-0.392, -0.962, 1.126)
C7: at (-1.409, -0.792, 2.063)
C8: at (-2.172, 0.370, 2.031)
O9: at (-3.187, 0.650, 2.889)
C10: at (-3.485, -0.328, 3.866)
C11: at (-1.906, 1.347, 1.066)
C12: at (-0.896, 1.159, 0.146)
C13: at (3.273, -0.969, -2.516)
F14: at (2.534, -2.141, -2.655)
H15: at (3.521, 0.848, -4.447)
H16: at (2.128, 1.957, -3.945)
H17: at (0.760, 1.425, -2.046)
H18: at (1.515, -1.180, -0.631)
H19: at (0.198, -1.870, 1.154)
H20: at (-1.590, -1.562, 2.796)
H21: at (-2.632, -0.502, 4.524)
H22: at (-3.784, -1.269, 3.401)
H23: at (-4.313, 0.069, 4.444)
H24: at (-2.508, 2.244, 1.062)
H25: at (-0.711, 1.934, -0.586)
H26: at (3.683, -0.970, -1.505)
H27: at (4.086, -1.006, -3.238)